Bond lengths and angles (computed, isolated molecules, atoms numbered as in the SMILES, hydrogens last)

c1csc(-c2ccc([C@H]3CO3)cc2)c1

bond,length (Å)
C1:C2,1.366
C2:S3,1.711
S3:C4,1.724
C4-C5,1.466
C5:C6,1.397
C6:C7,1.388
C7:C8,1.392
C8-C9,1.483
C9-C10,1.467
C10-O11,1.427
C8:C12,1.394
C12:C13,1.387
C4:C14,1.372
C14:C1,1.420
C13:C5,1.399
O11-C9,1.428
C1-H15,1.079
C2-H16,1.076
C6-H17,1.082
C7-H18,1.083
C9-H19,1.085
C10-H20,1.082
C10-H21,1.083
C12-H22,1.081
C13-H23,1.081
C14-H24,1.079

angle,value (degrees)
C2-C1-C14,112.4
C1-C2-S3,111.6
C2-S3-C4,92.4
S3-C4-C5,121.4
S3-C4-C14,110.5
C5-C4-C14,128.1
C4-C5-C6,121.4
C4-C5-C13,120.2
C6-C5-C13,118.5
C5-C6-C7,120.6
C6-C7-C8,120.7
C7-C8-C9,119.9
C7-C8-C12,119.0
C9-C8-C12,121.1

C#Cc1cccc(C(C)=O)c1

bond,length (Å)
C1#C2,1.207
C2-C3,1.431
C3:C4,1.397
C4:C5,1.390
C5:C6,1.386
C6:C7,1.396
C7-C8,1.497
C8-C9,1.507
C8=O10,1.214
C7:C11,1.392
C11:C3,1.398
C1-H12,1.061
C4-H13,1.080
C5-H14,1.080
C6-H15,1.080
C9-H16,1.090
C9-H17,1.090
C9-H18,1.085
C11-H19,1.080

angle,value (degrees)
C1-C2-C3,180.0
C2-C3-C4,120.4
C2-C3-C11,120.2
C4-C3-C11,119.4
C3-C4-C5,120.1
C4-C5-C6,120.3
C5-C6-C7,120.1
C6-C7-C8,118.5
C6-C7-C11,119.6
C8-C7-C11,121.9
C7-C8-C9,118.6
C7-C8-O10,120.3
C9-C8-O10,121.1
C7-C11-C3,120.4

C#Cc1cccc(C2CC2)c1

bond,length (Å)
C1#C2,1.207
C2-C3,1.432
C3:C4,1.398
C4:C5,1.386
C5:C6,1.391
C6:C7,1.395
C7-C8,1.482
C8-C9,1.508
C9-C10,1.496
C7:C11,1.394
C11:C3,1.396
C10-C8,1.509
C1-H12,1.061
C4-H13,1.080
C5-H14,1.081
C6-H15,1.082
C8-H16,1.081
C9-H17,1.080
C9-H18,1.079
C10-H19,1.079
C10-H20,1.080
C11-H21,1.082

angle,value (degrees)
C1-C2-C3,179.9
C2-C3-C4,120.2
C2-C3-C11,120.0
C4-C3-C11,119.8
C3-C4-C5,119.5
C4-C5-C6,120.4
C5-C6-C7,120.9
C6-C7-C8,119.7
C6-C7-C11,118.4
C8-C7-C11,121.9
C7-C8-C9,120.6
C7-C8-C10,120.5
C9-C8-C10,59.5
C8-C9-C10,60.3

CC(=O)Nc1cccc(C#N)c1

bond,length (Å)
C1-C2,1.509
C2=O3,1.213
C2-N4,1.375
N4-C5,1.402
C5:C6,1.397
C6:C7,1.391
C7:C8,1.386
C8:C9,1.395
C9-C10,1.435
C10#N11,1.158
C9:C12,1.392
C12:C5,1.395
C1-H13,1.089
C1-H14,1.090
C1-H15,1.084
N4-H16,1.005
C6-H17,1.076
C7-H18,1.080
C8-H19,1.079
C12-H20,1.082

angle,value (degrees)
C1-C2-O3,122.6
C1-C2-N4,113.7
O3-C2-N4,123.7
C2-N4-C5,128.5
N4-C5-C6,123.5
N4-C5-C12,116.9
C6-C5-C12,119.6
C5-C6-C7,119.4
C6-C7-C8,121.6
C7-C8-C9,118.6
C8-C9-C10,120.2
C8-C9-C12,120.7
C10-C9-C12,119.2
C9-C10-N11,179.7

CC(=O)Nc1cccc(C(C)C)c1

bond,length (Å)
C1-C2,1.511
C2=O3,1.215
C2-N4,1.370
N4-C5,1.407
C5:C6,1.398
C6:C7,1.384
C7:C8,1.392
C8:C9,1.391
C9-C10,1.511
C10-C11,1.528
C10-C12,1.528
C9:C13,1.397
C13:C5,1.392
C1-H14,1.084
C1-H15,1.089
C1-H16,1.090
N4-H17,1.005
C6-H18,1.083
C7-H19,1.081
C8-H20,1.082
C10-H21,1.093
C11-H22,1.090
C11-H23,1.090
C11-H24,1.089
C12-H25,1.090
C12-H26,1.090
C12-H27,1.089
C13-H28,1.077

angle,value (degrees)
C1-C2-O3,122.1
C1-C2-N4,113.8
O3-C2-N4,124.1
C2-N4-C5,128.9
N4-C5-C6,116.9
N4-C5-C13,123.2
C6-C5-C13,119.9
C5-C6-C7,119.9
C6-C7-C8,120.3
C7-C8-C9,120.2
C8-C9-C10,120.7
C8-C9-C13,119.6
C10-C9-C13,119.7
C9-C10-C11,111.3

CC(=O)Nc1cccc(Cl)c1

bond,length (Å)
C1-C2,1.510
C2=O3,1.214
C2-N4,1.373
N4-C5,1.404
C5:C6,1.395
C6:C7,1.391
C7:C8,1.389
C8:C9,1.388
C9-Cl10,1.732
C9:C11,1.384
C11:C5,1.397
C1-H12,1.084
C1-H13,1.090
C1-H14,1.089
N4-H15,1.005
C6-H16,1.076
C7-H17,1.081
C8-H18,1.079
C11-H19,1.082

angle,value (degrees)
C1-C2-O3,122.5
C1-C2-N4,113.6
O3-C2-N4,123.9
C2-N4-C5,128.7
N4-C5-C6,123.5
N4-C5-C11,116.6
C6-C5-C11,119.9
C5-C6-C7,119.0
C6-C7-C8,121.9
C7-C8-C9,118.1
C8-C9-Cl10,119.6
C8-C9-C11,121.5
Cl10-C9-C11,118.9
C9-C11-C5,119.6